## Calculated conformers (isolated molecules, atoms numbered as in the SMILES, hydrogens last, ±0.1 kcal/mol)

### C#CC(=O)/C=C\[C@H](O)C(=C)C

{"conformer": "1", "shape": "C2-C3-C5-C6 -163°; C5-C6-C7-O8 -73°; C6-C7-O8-H16 71°; C6-C7-C9-C10 -104°; hydrogen bond O8-H···O4 1.99 Å", "relative_energy_kcal_per_mol": 0.00}
{"conformer": "2", "shape": "C2-C3-C5-C6 -160°; C5-C6-C7-O8 -75°; C6-C7-O8-H16 72°; C6-C7-C9-C10 116°; hydrogen bond O8-H···O4 2.03 Å", "relative_energy_kcal_per_mol": 0.09}
{"conformer": "3", "shape": "C2-C3-C5-C6 168°; C5-C6-C7-O8 -140°; C6-C7-O8-H16 -175°; C6-C7-C9-C10 103°", "relative_energy_kcal_per_mol": 0.46}
{"conformer": "4", "shape": "C2-C3-C5-C6 172°; C5-C6-C7-O8 -151°; C6-C7-O8-H16 -179°; C6-C7-C9-C10 -123°", "relative_energy_kcal_per_mol": 0.86}
{"conformer": "5", "shape": "C2-C3-C5-C6 -176°; C5-C6-C7-O8 36°; C6-C7-O8-H16 -61°; C6-C7-C9-C10 11°; hydrogen bond O8-H···O4 1.80 Å", "relative_energy_kcal_per_mol": 1.04}

### C#CC(=O)/C=C/[C@H](O)C(=O)OC

{"conformer": "1", "shape": "C2-C3-C5-C6 0°; C5-C6-C7-O8 4°; C6-C7-O8-H17 -118°; C6-C7-C9-O10 120°; C7-C9-O11-C12 179°; hydrogen bond O8-H···O10 2.05 Å", "relative_energy_kcal_per_mol": 0.00}
{"conformer": "2", "shape": "C2-C3-C5-C6 180°; C5-C6-C7-O8 3°; C6-C7-O8-H17 -118°; C6-C7-C9-O10 119°; C7-C9-O11-C12 179°; hydrogen bond O8-H···O10 2.04 Å", "relative_energy_kcal_per_mol": 0.89}
{"conformer": "3", "shape": "C2-C3-C5-C6 -1°; C5-C6-C7-O8 -131°; C6-C7-O8-H17 -116°; C6-C7-C9-O10 114°; C7-C9-O11-C12 179°; hydrogen bond O8-H···O10 2.04 Å", "relative_energy_kcal_per_mol": 1.25}
{"conformer": "4", "shape": "C2-C3-C5-C6 1°; C5-C6-C7-O8 0°; C6-C7-O8-H17 -92°; C6-C7-C9-O10 -71°; C7-C9-O11-C12 -177°", "relative_energy_kcal_per_mol": 2.42}
{"conformer": "5", "shape": "C2-C3-C5-C6 -175°; C5-C6-C7-O8 -124°; C6-C7-O8-H17 -117°; C6-C7-C9-O10 117°; C7-C9-O11-C12 179°; hydrogen bond O8-H···O10 2.04 Å", "relative_energy_kcal_per_mol": 2.68}

### C#CC(=O)/C=C/[C@H](O)C(F)(F)F

{"conformer": "1", "shape": "C2-C3-C5-C6 0°; C5-C6-C7-O8 -3°; C6-C7-O8-H17 176°; C6-C7-C9-F10 59°", "relative_energy_kcal_per_mol": 0.00}
{"conformer": "2", "shape": "C2-C3-C5-C6 1°; C5-C6-C7-O8 -8°; C6-C7-O8-H17 -62°; C6-C7-C9-F10 66°", "relative_energy_kcal_per_mol": 0.20}
{"conformer": "3", "shape": "C2-C3-C5-C6 -179°; C5-C6-C7-O8 -2°; C6-C7-O8-H17 176°; C6-C7-C9-F10 59°", "relative_energy_kcal_per_mol": 1.01}
{"conformer": "4", "shape": "C2-C3-C5-C6 0°; C5-C6-C7-O8 -118°; C6-C7-O8-H17 -59°; C6-C7-C9-F10 64°", "relative_energy_kcal_per_mol": 1.40}
{"conformer": "5", "shape": "C2-C3-C5-C6 -1°; C5-C6-C7-O8 3°; C6-C7-O8-H17 74°; C6-C7-C9-F10 63°", "relative_energy_kcal_per_mol": 1.76}

17
C#CC(=O)/C=C/[C@H](O)C(F)(F)F conformer 1, 0.00 kcal/mol
C -0.8548 -3.5447 0.4174
C -0.2707 -2.6927 1.0402
C 0.4330 -1.6674 1.8035
O 0.8117 -1.8888 2.9362
C 0.6624 -0.3638 1.1515
C 0.2528 -0.0992 -0.0898
C 0.4836 1.2121 -0.7675
O 1.1166 2.1035 0.1066
C -0.8389 1.7997 -1.2527
F -1.7080 1.9885 -0.2684
F -1.4044 0.9997 -2.1611
F -0.6218 2.9871 -1.8366
H -1.3686 -4.3078 -0.1142
H 1.1865 0.3695 1.7469
H -0.2717 -0.8509 -0.6667
H 1.0745 1.0430 -1.6755
H 1.3177 2.9123 -0.3698

17
C#CC(=O)/C=C/[C@H](O)C(F)(F)F conformer 2, 0.20 kcal/mol
C 0.9569 -0.5384 3.4475
C 0.7795 0.3985 2.7091
C 0.5675 1.5372 1.8238
O 0.5811 2.6727 2.2549
C 0.3358 1.2585 0.3927
C 0.2989 0.0234 -0.1102
C 0.0666 -0.2626 -1.5656
O -0.2854 0.8559 -2.3277
C -0.9856 -1.3558 -1.7301
F -2.1805 -0.9306 -1.3007
F -0.6614 -2.4441 -1.0259
F -1.1188 -1.7168 -3.0009
H 1.1161 -1.3496 4.1149
H 0.2056 2.1354 -0.2266
H 0.4543 -0.8303 0.5380
H 0.9822 -0.6625 -2.0057
H -1.1130 1.2090 -1.9875

17
C#CC(=O)/C=C/[C@H](O)C(F)(F)F conformer 3, 1.01 kcal/mol
C 0.6583 0.8144 4.2872
C 0.7723 1.0195 3.1040
C 0.8848 1.2426 1.6700
O 1.6452 2.0763 1.2218
C 0.0157 0.3901 0.8204
C 0.0656 0.5119 -0.5056
C -0.7778 -0.2918 -1.4381
O -1.5693 -1.1974 -0.7192
C 0.0972 -1.0406 -2.4400
F 0.9591 -1.8622 -1.8548
F 0.7842 -0.1845 -3.1993
F -0.6749 -1.7764 -3.2545
H 0.5751 0.6488 5.3333
H -0.6437 -0.3173 1.3010
H 0.7427 1.2312 -0.9495
H -1.3878 0.3901 -2.0421
H -2.1467 -1.6549 -1.3347

17
C#CC(=O)/C=C/[C@H](O)C(F)(F)F conformer 4, 1.40 kcal/mol
C 0.1245 -0.3515 -3.5522
C 0.4455 -1.0251 -2.6047
C 0.8400 -1.8451 -1.4664
O 1.4297 -2.8945 -1.6267
C 0.4980 -1.3525 -0.1165
C -0.1392 -0.2018 0.1053
C -0.5003 0.2815 1.4764
O -1.8907 0.4127 1.6484
C 0.1801 1.6124 1.7748
F -0.2626 2.5636 0.9369
F 1.5015 1.5221 1.6250
F -0.0667 2.0228 3.0134
H -0.1478 0.2258 -4.4016
H 0.8115 -2.0006 0.6920
H -0.4378 0.4219 -0.7307
H -0.1588 -0.4239 2.2318
H -2.2270 1.0322 0.9947

### C#CC(=O)/C=C\[C@H](O)C(F)(F)F

{"conformer": "1", "shape": "C2-C3-C5-C6 -166°; C5-C6-C7-O8 -71°; C6-C7-O8-H17 76°; C6-C7-C9-F10 62°; hydrogen bond O8-H···O4 1.98 Å", "relative_energy_kcal_per_mol": 0.00}
{"conformer": "2", "shape": "C2-C3-C5-C6 -179°; C5-C6-C7-O8 31°; C6-C7-O8-H17 -49°; C6-C7-C9-F10 -172°; hydrogen bond O8-H···O4 1.74 Å", "relative_energy_kcal_per_mol": 0.87}
{"conformer": "3", "shape": "C2-C3-C5-C6 170°; C5-C6-C7-O8 -143°; C6-C7-O8-H17 176°; C6-C7-C9-F10 175°", "relative_energy_kcal_per_mol": 1.49}
{"conformer": "4", "shape": "C2-C3-C5-C6 5°; C5-C6-C7-O8 -146°; C6-C7-O8-H17 176°; C6-C7-C9-F10 55°", "relative_energy_kcal_per_mol": 3.24}

17
C#CC(=O)/C=C\[C@H](O)C(F)(F)F conformer 1, 0.00 kcal/mol
C -3.4964 -1.4347 -2.0528
C -2.6194 -0.8394 -1.4772
C -1.5380 -0.1435 -0.8026
O -1.7608 0.8620 -0.1461
C -0.1976 -0.7346 -0.9757
C 0.8652 -0.4078 -0.2276
C 0.8563 0.6184 0.8806
O 0.7396 1.9331 0.4067
C 2.1569 0.5502 1.6585
F 3.2129 0.8310 0.8941
F 2.1587 1.3890 2.6871
F 2.3299 -0.6903 2.1408
H -4.2823 -1.9446 -2.5547
H -0.1036 -1.4893 -1.7438
H 1.8038 -0.9054 -0.4352
H 0.0622 0.3802 1.5944
H -0.1871 2.0256 0.1534

17
C#CC(=O)/C=C\[C@H](O)C(F)(F)F conformer 2, 0.87 kcal/mol
C -1.6649 1.0057 -3.6975
C -1.3767 0.6892 -2.5698
C -1.0069 0.2974 -1.2207
O -1.8098 0.4192 -0.3109
C 0.3767 -0.2094 -1.0918
C 1.0047 -0.6670 0.0022
C 0.5138 -0.8660 1.4161
O -0.8279 -1.1763 1.5862
C 0.9035 0.3536 2.2555
F 0.6440 0.1537 3.5425
F 0.2449 1.4473 1.8692
F 2.2164 0.6061 2.1396
H -1.9381 1.2898 -4.6844
H 0.9435 -0.1728 -2.0126
H 2.0452 -0.9354 -0.1343
H 1.0834 -1.6938 1.8418
H -1.3519 -0.5415 1.0690

17
C#CC(=O)/C=C\[C@H](O)C(F)(F)F conformer 3, 1.49 kcal/mol
C 3.5615 -1.8074 1.6129
C 2.6035 -1.3932 1.0077
C 1.4387 -0.8735 0.3040
O 1.1966 -1.2142 -0.8372
C 0.6235 0.0864 1.0858
C -0.3681 0.8374 0.5936
C -0.8851 0.8477 -0.8101
O -1.2195 2.1857 -1.1046
C -2.1362 -0.0209 -0.9191
F -2.6558 0.0877 -2.1510
F -1.8658 -1.3041 -0.7023
F -3.0816 0.3525 -0.0554
H 4.4116 -2.1823 2.1282
H 0.8997 0.1983 2.1252
H -0.8738 1.5337 1.2508
H -0.1572 0.4316 -1.5047
H -1.4919 2.2348 -2.0240

17
C#CC(=O)/C=C\[C@H](O)C(F)(F)F conformer 4, 3.24 kcal/mol
C -1.6773 -2.1619 -0.7548
C -0.4879 -2.0386 -0.5946
C 0.9557 -2.0102 -0.4076
O 1.5676 -3.0618 -0.3896
C 1.6945 -0.7378 -0.2588
C 1.2502 0.5208 -0.1680
C -0.1543 1.0359 -0.1782
O -0.1191 2.2817 -0.8356
C -0.6637 1.2261 1.2481
F 0.1318 2.0086 1.9724
F -1.8773 1.7983 1.2222
F -0.7808 0.0579 1.8776
H -2.7258 -2.2695 -0.8895
H 2.7619 -0.9094 -0.2114
H 1.9840 1.3099 -0.0576
H -0.8415 0.3405 -0.6563
H -1.0180 2.6094 -0.9183

### C#CC(=O)/C=C\[C@H](O)C(F)F

{"conformer": "1", "shape": "C2-C3-C5-C6 -164°; C5-C6-C7-O8 -70°; C6-C7-O8-H16 73°; C6-C7-C9-F10 55°; hydrogen bond O8-H···O4 1.97 Å", "relative_energy_kcal_per_mol": 0.00}
{"conformer": "2", "shape": "C2-C3-C5-C6 164°; C5-C6-C7-O8 -156°; C6-C7-O8-H16 -172°; C6-C7-C9-F10 172°", "relative_energy_kcal_per_mol": 0.47}
{"conformer": "3", "shape": "C2-C3-C5-C6 -164°; C5-C6-C7-O8 -71°; C6-C7-O8-H16 75°; C6-C7-C9-F10 -51°; hydrogen bond O8-H···O4 1.98 Å", "relative_energy_kcal_per_mol": 0.74}

17
C#CC(=O)/C=C\[C@H](O)C(F)F conformer 1, 0.00 kcal/mol
C -4.0784 -1.1270 0.6913
C -3.0121 -0.5989 0.4938
C -1.7199 0.0141 0.2368
O -1.4848 1.1470 0.6287
C -0.7580 -0.8211 -0.5040
C 0.5571 -0.5682 -0.5668
C 1.2475 0.6039 0.0866
O 0.9424 1.8356 -0.5229
C 2.7496 0.4555 0.0005
F 3.1438 0.2840 -1.2839
F 3.1227 -0.6601 0.6834
H -5.0245 -1.5744 0.8752
H -1.1628 -1.6997 -0.9868
H 1.1797 -1.2537 -1.1273
H 0.9938 0.6227 1.1516
H 0.0311 2.0237 -0.2652
H 3.2729 1.3167 0.4090

17
C#CC(=O)/C=C\[C@H](O)C(F)F conformer 2, 0.47 kcal/mol
C -0.8463 -0.0967 -4.1665
C -0.7360 -0.0062 -2.9686
C -0.5855 0.0833 -1.5241
O -1.3380 0.7730 -0.8584
C 0.5252 -0.7012 -0.9521
C 1.0085 -0.5122 0.2826
C 0.5346 0.4809 1.2969
O 1.6169 0.7069 2.1730
C -0.6673 -0.0565 2.0589
F -0.9409 0.8078 3.0787
F -0.3817 -1.2529 2.6255
H -0.9585 -0.1628 -5.2209
H 0.9805 -1.4376 -1.5995
H 1.8378 -1.1192 0.6222
H 0.2041 1.4020 0.8115
H 1.2996 1.2454 2.9027
H -1.5528 -0.1540 1.4379

17
C#CC(=O)/C=C\[C@H](O)C(F)F conformer 3, 0.74 kcal/mol
C -2.1050 -2.8025 2.4736
C -1.6762 -1.8712 1.8383
C -1.1517 -0.7681 1.0514
O -1.3104 0.3856 1.4187
C -0.4406 -1.1511 -0.1824
C 0.3715 -0.3281 -0.8612
C 0.6696 1.1033 -0.4866
O -0.4313 1.9534 -0.7059
C 1.7878 1.6522 -1.3447
F 2.8450 0.7948 -1.3063
F 2.2113 2.8346 -0.8535
H -2.4914 -3.6111 3.0447
H -0.5793 -2.1697 -0.5169
H 0.8555 -0.7210 -1.7470
H 1.0056 1.1490 0.5540
H -1.0507 1.7555 0.0071
H 1.4904 1.7944 -2.3833

### C#C[C@H](O)/C=C/C(=O)C(C)C

{"conformer": "1", "shape": "C2-C3-O4-H14 -61°; C2-C3-C5-C6 -1°; C5-C6-C7-O8 -2°; C6-C7-C9-C10 -71°", "relative_energy_kcal_per_mol": 0.00}
{"conformer": "2", "shape": "C2-C3-O4-H14 44°; C2-C3-C5-C6 121°; C5-C6-C7-O8 -1°; C6-C7-C9-C10 -165°", "relative_energy_kcal_per_mol": 0.07}
{"conformer": "3", "shape": "C2-C3-O4-H14 -45°; C2-C3-C5-C6 129°; C5-C6-C7-O8 -1°; C6-C7-C9-C10 -71°", "relative_energy_kcal_per_mol": 0.11}
{"conformer": "4", "shape": "C2-C3-O4-H14 -56°; C2-C3-C5-C6 1°; C5-C6-C7-O8 -180°; C6-C7-C9-C10 157°", "relative_energy_kcal_per_mol": 0.33}
{"conformer": "5", "shape": "C2-C3-O4-H14 42°; C2-C3-C5-C6 -115°; C5-C6-C7-O8 -176°; C6-C7-C9-C10 -160°", "relative_energy_kcal_per_mol": 0.72}